# Reaction enthalpies from bond strengths (computed, isolated molecules, 298.15 K, bond dissociation enthalpies in kcal/mol, ±0.6 kcal/mol)

CC(=O)Oc1cccc(CCC=O)c1 + S → O=CCCc1cccc(S)c1 + CC(=O)O: ΔH -6.0 kcal/mol
  broken: C-O in CC(=O)Oc1cccc(CCC=O)c1 100.3, S-H in S 90.9
  formed: C-S in O=CCCc1cccc(S)c1 87.9, O-H in CC(=O)O 109.3

CC(=O)Oc1cccc(CC[N+](=O)[O-])c1 + O → O=[N+]([O-])CO + CC(=O)Oc1cccc(C)c1: ΔH 11.3 kcal/mol
  broken: C-C in CC(=O)Oc1cccc(CC[N+](=O)[O-])c1 78.9, O-H in O 118.6
  formed: C-O in O=[N+]([O-])CO 96.5, C-H in CC(=O)Oc1cccc(C)c1 89.7

CC(=O)c1cccc(CCC=O)c1 + OO → O=CCCc1cccc(C(=O)O)c1 + CO: ΔH -66.2 kcal/mol
  broken: C-C in CC(=O)c1cccc(CCC=O)c1 85.0, O-O in OO 50.1
  formed: C-O in O=CCCc1cccc(C(=O)O)c1 109.5, C-O in CO 91.8